Bonds broken and formed, calculated (gas phase, 298.15 K, bond dissociation enthalpies in kJ/mol, machine-learned potential, ±3 kJ/mol)

CC(C)CCc1cccc(-c2ccccc2)c1 + F → CC(C)CCc1cccc(F)c1 + c1ccccc1; broken C-C in CC(C)CCc1cccc(-c2ccccc2)c1 494, F-H in F 570; formed C-F in CC(C)CCc1cccc(F)c1 529, C-H in c1ccccc1 471; ΔH 1064 - 1000 = 64 kJ/mol